Reaction energies (computed, gas phase, 298.15 K, from a machine-learned potential, ±0.03 eV)

| reaction | type | reaction enthalpy (eV) |
| --- | --- | --- |
| C=CC=CC(OC=C)SC + O (water) ⇌ C=CCC(O)C(OC=C)SC | addition of water to the C=C bond | -0.262 |
| C=CC=CC(OC=C)SC + BrBr (bromine) ⇌ C=COC(C=CC(Br)CBr)SC | addition of bromine to the C=C bond | -1.117 |
| C=CC=CC(OC=C)SC + [H][H] (hydrogen) ⇌ C=COC(C=CCC)SC | hydrogenation of the C=C bond | -1.142 |
| C=CC=CC(OC=C)SC + Br (hydrogen bromide) ⇌ C=CC=CC(OC(C)Br)SC | addition of hydrogen bromide to the C=C bond | -0.859 |
| C=CC=CC(OC=C)SC + Cl (hydrogen chloride) ⇌ C=COC(CC(Cl)C=C)SC | addition of hydrogen chloride to the C=C bond | -0.457 |
| C=CC=CC(OC=C)SC + ClCl (chlorine) ⇌ C=CC=CC(Cl)(OC=C)SC + Cl (hydrogen chloride) | chlorination of a saturated carbon | -1.323 |
| C=CC=CC(OC=C)SC + OO (hydrogen peroxide) ⇌ C=CC=CC(OC=C)S(C)=O + O (water) | oxidation of the sulfur atom with hydrogen peroxide | -2.179 |
| C=CC=CC(OC=C)SC + C (methane) ⇌ C=C (ethylene) + C=COC(C=CC)SC | exchange of groups with methane | 0.380 |
| CSc1ccc2cccc(C(=O)O)c2c1 + O[N+](=O)[O-] (nitric acid) ⇌ CSc1cc([N+](=O)[O-])c2cccc(C(=O)O)c2c1 + O (water) | nitration of the aromatic ring with nitric acid | -1.110 |
| CSc1ccc2cccc(C(=O)O)c2c1 + ClCl (chlorine) ⇌ CSc1ccc2cc(Cl)cc(C(=O)O)c2c1 + Cl (hydrogen chloride) | chlorination of the aromatic ring | -1.246 |
| CSc1ccc2cccc(C(=O)O)c2c1 + CO (methanol) ⇌ COC(=O)c1cccc2ccc(SC)cc12 + O (water) | esterification with methanol | -0.206 |
| CSc1ccc2cccc(C(=O)O)c2c1 + ClCl (chlorine) ⇌ CSc1cc2c(C(=O)O)cccc2cc1Cl + Cl (hydrogen chloride) | chlorination of the aromatic ring | -1.113 |
| CSc1ccc2cccc(C(=O)O)c2c1 ⇌ CSc1ccc2ccccc2c1 + O=C=O (carbon dioxide) | loss of carbon dioxide | -0.190 |
| CSc1ccc2cccc(C(=O)O)c2c1 + O[N+](=O)[O-] (nitric acid) ⇌ CSc1cc2c(C(=O)O)cccc2cc1[N+](=O)[O-] + O (water) | nitration of the aromatic ring with nitric acid | -0.994 |
| CSc1ccc2cccc(C(=O)O)c2c1 + CN (methylamine) ⇌ CNC(=O)c1cccc2ccc(SC)cc12 + O (water) | condensation of the acid with methylamine | -0.283 |
| CSc1ccc2cccc(C(=O)O)c2c1 + ClCl (chlorine) ⇌ O=C(O)c1cccc2ccc(SCCl)cc12 + Cl (hydrogen chloride) | chlorination of a saturated carbon | -1.077 |
| CC(=O)Nc1cc(CN)[nH]n1 + C (methane) ⇌ CC(=O)Nc1cc(C)[nH]n1 + CN (methylamine) | exchange of groups with methane | 0.229 |
| CC(=O)Nc1cc(CN)[nH]n1 + ClCl (chlorine) ⇌ NCc1cc(NC(=O)CCl)n[nH]1 + Cl (hydrogen chloride) | chlorination of a saturated carbon | -1.158 |
| CC(=O)Nc1cc(CN)[nH]n1 + O[N+](=O)[O-] (nitric acid) ⇌ CC(=O)Nc1n[nH]c(CN)c1[N+](=O)[O-] + O (water) | nitration of the aromatic ring with nitric acid | -1.260 |
| CC(=O)Nc1cc(CN)[nH]n1 + ClCl (chlorine) ⇌ CC(=O)Nc1n[nH]c(CN)c1Cl + Cl (hydrogen chloride) | chlorination of the aromatic ring | -1.047 |
| CC(=O)Nc1cc(CN)[nH]n1 + C (methane) ⇌ CC (ethane) + NCc1cc(NC=O)n[nH]1 | exchange of groups with methane | 0.376 |
| CC(=O)Nc1cc(CN)[nH]n1 + O (water) ⇌ CC(=O)O (acetic acid) + NCc1cc(N)n[nH]1 | hydrolysis of the C(=O)-N bond | 0.164 |
| CC(=O)Nc1cc(CN)[nH]n1 + ClCl (chlorine) ⇌ CC(=O)Nc1cc(C(N)Cl)[nH]n1 + Cl (hydrogen chloride) | chlorination of a saturated carbon | -1.432 |